Effects of one substituent, calculated (gas phase, 298.15 K, machine-learned potential, ±3 kJ/mol)

Bond dissociation enthalpy

substituent: molecule; product; bond dissociation enthalpy (kJ/mol)
- amino: CC(=O)Nc1cccc(S(=O)(=O)NCN)c1; CC(=O)Nc1cc[c]c(S(=O)(=O)NCN)c1 + [H]; 475
- isopropyl: CC(=O)Nc1cccc(S(=O)(=O)NCC(C)C)c1; CC(=O)Nc1cc[c]c(S(=O)(=O)NCC(C)C)c1 + [H]; 480
- fluoro: CC(=O)Nc1cccc(S(=O)(=O)NCF)c1; CC(=O)Nc1cc[c]c(S(=O)(=O)NCF)c1 + [H]; 482
- chloro: CC(=O)Nc1cccc(S(=O)(=O)NCCl)c1; CC(=O)Nc1cc[c]c(S(=O)(=O)NCCl)c1 + [H]; 481
- methyl: CCNS(=O)(=O)c1cccc(NC(C)=O)c1; CCNS(=O)(=O)c1[c]ccc(NC(C)=O)c1 + [H]; 481
- vinyl: C=CCNS(=O)(=O)c1cccc(NC(C)=O)c1; C=CCNS(=O)(=O)c1[c]ccc(NC(C)=O)c1 + [H]; 480
- aminomethyl: CC(=O)Nc1cccc(S(=O)(=O)NCCN)c1; CC(=O)Nc1cc[c]c(S(=O)(=O)NCCN)c1 + [H]; 484
- ethyl: CCCNS(=O)(=O)c1cccc(NC(C)=O)c1; CCCNS(=O)(=O)c1[c]ccc(NC(C)=O)c1 + [H]; 480
- formyl: CC(=O)Nc1cccc(S(=O)(=O)NCC=O)c1; CC(=O)Nc1cc[c]c(S(=O)(=O)NCC=O)c1 + [H]; 481
- mercapto: CC(=O)Nc1cccc(S(=O)(=O)NCS)c1; CC(=O)Nc1cc[c]c(S(=O)(=O)NCS)c1 + [H]; 481
- H: CNS(=O)(=O)c1cccc(NC(C)=O)c1; CNS(=O)(=O)c1[c]ccc(NC(C)=O)c1 + [H]; 481
- carboxy: CC(=O)Nc1cccc(S(=O)(=O)NCC(=O)O)c1; CC(=O)Nc1cc[c]c(S(=O)(=O)NCC(=O)O)c1 + [H]; 481
- cyano: CC(=O)Nc1cccc(S(=O)(=O)NCC#N)c1; CC(=O)Nc1cc[c]c(S(=O)(=O)NCC#N)c1 + [H]; 483
- hydroxy: CC(=O)Nc1cccc(S(=O)(=O)NCO)c1; CC(=O)Nc1cc[c]c(S(=O)(=O)NCO)c1 + [H]; 482
- methylthio: CSCNS(=O)(=O)c1cccc(NC(C)=O)c1; CSCNS(=O)(=O)c1[c]ccc(NC(C)=O)c1 + [H]; 481
- carbamoyl: CC(=O)Nc1cccc(S(=O)(=O)NCC(N)=O)c1; CC(=O)Nc1cc[c]c(S(=O)(=O)NCC(N)=O)c1 + [H]; 480
- ethynyl: C#CCNS(=O)(=O)c1cccc(NC(C)=O)c1; C#CCNS(=O)(=O)c1[c]ccc(NC(C)=O)c1 + [H]; 479
- bromo: CC(=O)Nc1cccc(S(=O)(=O)NCBr)c1; CC(=O)Nc1cc[c]c(S(=O)(=O)NCBr)c1 + [H]; 478
- acetyl: CC(=O)CNS(=O)(=O)c1cccc(NC(C)=O)c1; CC(=O)CNS(=O)(=O)c1[c]ccc(NC(C)=O)c1 + [H]; 483
- methoxy: COCNS(=O)(=O)c1cccc(NC(C)=O)c1; COCNS(=O)(=O)c1[c]ccc(NC(C)=O)c1 + [H]; 480

- 4-fluorophenyl: Fc1ccc(CC(=S)OCc2ccco2)cc1; Fc1ccc([CH]C(=S)OCc2ccco2)cc1 + [H]; 343
- vinyl: C=CCC(=S)OCc1ccco1; C=C[CH]C(=S)OCc1ccco1 + [H]; 325
- chloro: S=C(CCl)OCc1ccco1; S=C([CH]Cl)OCc1ccco1 + [H]; 356
- isopropenyl: C=C(C)CC(=S)OCc1ccco1; C=C(C)[CH]C(=S)OCc1ccco1 + [H]; 343
- H: CC(=S)OCc1ccco1; [CH2]C(=S)OCc1ccco1 + [H]; 383
- phenyl: S=C(Cc1ccccc1)OCc1ccco1; S=C([CH]c1ccccc1)OCc1ccco1 + [H]; 341
- 4-chlorophenyl: S=C(Cc1ccc(Cl)cc1)OCc1ccco1; S=C([CH]c1ccc(Cl)cc1)OCc1ccco1 + [H]; 342
- carbamoyl: NC(=O)CC(=S)OCc1ccco1; NC(=O)[CH]C(=S)OCc1ccco1 + [H]; 368

Deprotonation enthalpy

substituent: molecule; product; deprotonation enthalpy (kJ/mol)
- carboxy: NCCC(=O)Nc1cccc(C(=O)O)c1; NCCC(=O)[N-]c1cccc(C(=O)O)c1; 1434
- hydroxy: NCCC(=O)Nc1cccc(O)c1; NCCC(=O)[N-]c1cccc(O)c1; 1455
- chloro: NCCC(=O)Nc1cccc(Cl)c1; NCCC(=O)[N-]c1cccc(Cl)c1; 1436
- acetamido: CC(=O)Nc1cccc(NC(=O)CCN)c1; CC(=O)Nc1cccc([N-]C(=O)CCN)c1; 1438
- carbamoyl: NCCC(=O)Nc1cccc(C(N)=O)c1; NCCC(=O)[N-]c1cccc(C(N)=O)c1; 1426
- H: NCCC(=O)Nc1ccccc1; NCCC(=O)[N-]c1ccccc1; 1454
- ethyl: CCc1cccc(NC(=O)CCN)c1; CCc1cccc([N-]C(=O)CCN)c1; 1457
- nitro: NCCC(=O)Nc1cccc([N+](=O)[O-])c1; NCCC(=O)[N-]c1cccc([N+](=O)[O-])c1; 1419
- vinyl: C=Cc1cccc(NC(=O)CCN)c1; C=Cc1cccc([N-]C(=O)CCN)c1; 1447
- methylthio: CSc1cccc(NC(=O)CCN)c1; CSc1cccc([N-]C(=O)CCN)c1; 1442
- formyl: NCCC(=O)Nc1cccc(C=O)c1; NCCC(=O)[N-]c1cccc(C=O)c1; 1424
- fluoro: NCCC(=O)Nc1cccc(F)c1; NCCC(=O)[N-]c1cccc(F)c1; 1438
- phenyl: NCCC(=O)Nc1cccc(-c2ccccc2)c1; NCCC(=O)[N-]c1cccc(-c2ccccc2)c1; 1446
- tert-butyl: CC(C)(C)c1cccc(NC(=O)CCN)c1; CC(C)(C)c1cccc([N-]C(=O)CCN)c1; 1451
- ethynyl: C#Cc1cccc(NC(=O)CCN)c1; C#Cc1cccc([N-]C(=O)CCN)c1; 1438
- hydroxymethyl: NCCC(=O)Nc1cccc(CO)c1; NCCC(=O)[N-]c1cccc(CO)c1; 1440
- methylsulfonyl: CS(=O)(=O)c1cccc(NC(=O)CCN)c1; CS(=O)(=O)c1cccc([N-]C(=O)CCN)c1; 1416
- cyclopropyl: NCCC(=O)Nc1cccc(C2CC2)c1; NCCC(=O)[N-]c1cccc(C2CC2)c1; 1458
- aminomethyl: NCCC(=O)Nc1cccc(CN)c1; NCCC(=O)[N-]c1cccc(CN)c1; 1450
- methyl: Cc1cccc(NC(=O)CCN)c1; Cc1cccc([N-]C(=O)CCN)c1; 1456